# Calculated isomers (gas phase, 298.15 K)

## C9H18O3S (±0.2 kcal/mol)

isomer: enthalpy above the lowest of these (kcal/mol)
- CO[C@]1(C)C[C@@H](O)C[C@](S)(OC)C1: 0.0
- CO[C@]1(C)C[C@H](O)C[C@@](S)(OC)C1: 0.3
- CO[C@]1(C)C[C@@H](O)C[C@@](S)(OC)C1: 0.8
- CO[C@]1(C)C[C@H](O)C[C@](S)(OC)C1: 2.5

## C12H14O5 (±0.7 kcal/mol)

- CC(=O)OCOC(=O)[C@H](O)Cc1ccccc1: 0.0
- COc1ccc([C@H](O)C(=O)CCC(=O)O)cc1: 9.2
- COC(=O)CC(=O)C[C@H](O)Oc1ccccc1: 14.4

## C3H8NOP (±0.3 kcal/mol)

- CC[P@H]C(N)=O: 0.0
- N[P@H]C[C@@H]1CO1: 32.2
- NC[P@H][C@H]1CO1: 48.2